Conformers of CC#C/C=C(\c1ccco1)C1CC1, calculated (isolated molecules, atoms numbered as in the SMILES, hydrogens last, ±0.1 kcal/mol):

conformer	shape	energy above the lowest (kcal/mol)
1	C4-C5-C6-C7 1°; C4-C5-C11-C12 95°	0.00
2	C4-C5-C6-C7 175°; C4-C5-C11-C12 -31°	0.89
3	C4-C5-C6-C7 -174°; C4-C5-C11-C12 101°	0.91